Computed vibrations of O=CC[C@@H](Cl)Cc1ccco1, C8H9ClO2 (gas phase, harmonic)

Harmonic vibrations (cm^-1): 30, 48, 88, 109, 166, 179, 245, 286, 313, 383, 502, 603, 611, 649, 710, 744, 761, 797, 829, 880, 891, 900, 929, 937, 977, 1030, 1059, 1103, 1132, 1173, 1195, 1227, 1240, 1251, 1301, 1335, 1368, 1401, 1419, 1427, 1460, 1476, 1549, 1646, 1777, 2943, 3045, 3071, 3089, 3120, 3126, 3260, 3271, 3293
Zero-point energy: 4.237 eV
Entropy at 298.15 K (vibrations below 60 cm^-1 counted as 60): 431.0 J/(mol K)
Rotational constants (GHz): 1.202, 0.807, 0.556